# Calculated enthalpies of homolysis (gas phase, 298.15 K, some bonds left out, ±2 kJ/mol)

## CC(=O)Oc1cccc(Cc2ccccc2)n1

bond: radicals formed; enthalpy of homolysis (kJ/mol)
C-C: methyl radical ([CH3]) + O=[C]Oc1cccc(Cc2ccccc2)n1; 387.3
C-O: acetyl radical (C[C]=O) + [O]c1cccc(Cc2ccccc2)n1; 333.8
C-O: CC([O])=O + [c]1cccc(Cc2ccccc2)n1; 414.5
C-C: CC(=O)Oc1ccc[c]n1 + benzyl radical ([CH2]c1ccccc1); 372.8
C-C: [CH2]c1cccc(OC(C)=O)n1 + phenyl radical ([c]1ccccc1); 386.5
C-H: [CH2]C(=O)Oc1cccc(Cc2ccccc2)n1 + hydrogen atom ([H]); 412.4
C-H: CC(=O)Oc1[c]ccc(Cc2ccccc2)n1 + hydrogen atom ([H]); 481.0
C-H: CC(=O)Oc1c[c]cc(Cc2ccccc2)n1 + hydrogen atom ([H]); 470.8
C-H: CC(=O)Oc1cc[c]c(Cc2ccccc2)n1 + hydrogen atom ([H]); 477.6
C-H: CC(=O)Oc1cccc([CH]c2ccccc2)n1 + hydrogen atom ([H]); 344.1
C-H: CC(=O)Oc1cccc(Cc2[c]cccc2)n1 + hydrogen atom ([H]); 470.1
C-H: CC(=O)Oc1cccc(Cc2c[c]ccc2)n1 + hydrogen atom ([H]); 471.0
C-H: CC(=O)Oc1cccc(Cc2cc[c]cc2)n1 + hydrogen atom ([H]); 471.8

## CC(=O)Oc1cccc(F)n1

C-C: methyl radical ([CH3]) + O=[C]Oc1cccc(F)n1; 388.6
C-O: acetyl radical (C[C]=O) + [O]c1cccc(F)n1; 328.6
C-O: CC([O])=O + Fc1ccc[c]n1; 413.8
C-F: CC(=O)Oc1ccc[c]n1 + fluorine atom ([F]); 529.3
C-H: [CH2]C(=O)Oc1cccc(F)n1 + hydrogen atom ([H]); 413.0
C-H: CC(=O)Oc1[c]ccc(F)n1 + hydrogen atom ([H]); 485.7
C-H: CC(=O)Oc1c[c]cc(F)n1 + hydrogen atom ([H]); 475.1
C-H: CC(=O)Oc1cc[c]c(F)n1 + hydrogen atom ([H]); 486.1

## CC(=O)Oc1cccc(O)n1

C-O: acetyl radical (C[C]=O) + [O]c1cccc(O)n1; 319.5
C-O: CC([O])=O + Oc1ccc[c]n1; 413.6
C-O: CC(=O)Oc1ccc[c]n1 + hydroxyl radical ([OH]); 482.4
C-H: [CH2]C(=O)Oc1cccc(O)n1 + hydrogen atom ([H]); 412.6
C-H: CC(=O)Oc1[c]ccc(O)n1 + hydrogen atom ([H]); 485.8
C-H: CC(=O)Oc1c[c]cc(O)n1 + hydrogen atom ([H]); 473.4
C-H: CC(=O)Oc1cc[c]c(O)n1 + hydrogen atom ([H]); 485.1
O-H: CC(=O)Oc1cccc([O])n1 + hydrogen atom ([H]); 398.4

## CC(=O)Oc1cccc(OC(C)=O)n1

C-C: methyl radical ([CH3]) + CC(=O)Oc1cccc(O[C]=O)n1; 387.4
C-O: acetyl radical (C[C]=O) + CC(=O)Oc1cccc([O])n1; 329.7
C-O: CC([O])=O + CC(=O)Oc1ccc[c]n1; 413.5
C-H: [CH2]C(=O)Oc1cccc(OC(C)=O)n1 + hydrogen atom ([H]); 413.3
C-H: CC(=O)Oc1[c]ccc(OC(C)=O)n1 + hydrogen atom ([H]); 484.0
C-H: CC(=O)Oc1c[c]cc(OC(C)=O)n1 + hydrogen atom ([H]); 473.8

## CC(=O)Oc1cccc(S(C)(=O)=O)n1

C-C: methyl radical ([CH3]) + CS(=O)(=O)c1cccc(O[C]=O)n1; 392.7
C-O: acetyl radical (C[C]=O) + CS(=O)(=O)c1cccc([O])n1; 340.4
C-O: CC([O])=O + CS(=O)(=O)c1ccc[c]n1; 416.9
C-S: CC(=O)Oc1ccc[c]n1 + C[S](=O)=O; 324.2
C-S: CC(=O)Oc1cccc([S](=O)=O)n1 + methyl radical ([CH3]); 308.6
C-H: [CH2]C(=O)Oc1cccc(S(C)(=O)=O)n1 + hydrogen atom ([H]); 414.4
C-H: CC(=O)Oc1[c]ccc(S(C)(=O)=O)n1 + hydrogen atom ([H]); 480.5
C-H: CC(=O)Oc1c[c]cc(S(C)(=O)=O)n1 + hydrogen atom ([H]); 473.0
C-H: CC(=O)Oc1cc[c]c(S(C)(=O)=O)n1 + hydrogen atom ([H]); 489.1
C-H: [CH2]S(=O)(=O)c1cccc(OC(C)=O)n1 + hydrogen atom ([H]); 438.1

## CC(=O)c1cccc(C(C)C)n1

C-C: methyl radical ([CH3]) + CC(C)c1cccc([C]=O)n1; 370.1
C-C: acetyl radical (C[C]=O) + CC(C)c1ccc[c]n1; 392.0
C-C: CC(=O)c1ccc[c]n1 + isopropyl radical (C[CH]C); 412.4
C-C: C[CH]c1cccc(C(C)=O)n1 + methyl radical ([CH3]); 323.7
C-H: [CH2]C(=O)c1cccc(C(C)C)n1 + hydrogen atom ([H]); 400.4
C-H: CC(=O)c1[c]ccc(C(C)C)n1 + hydrogen atom ([H]); 482.2
C-H: CC(=O)c1c[c]cc(C(C)C)n1 + hydrogen atom ([H]); 468.1
C-H: CC(=O)c1cc[c]c(C(C)C)n1 + hydrogen atom ([H]); 473.2
C-H: C[C](C)c1cccc(C(C)=O)n1 + hydrogen atom ([H]); 364.9
C-H: [CH2]C(C)c1cccc(C(C)=O)n1 + hydrogen atom ([H]); 427.7

## CC(=O)c1cccc(C2CC2)n1

C-C: methyl radical ([CH3]) + O=[C]c1cccc(C2CC2)n1; 369.3
C-C: acetyl radical (C[C]=O) + [c]1cccc(C2CC2)n1; 400.1
C-C: CC(=O)c1ccc[c]n1 + [CH]1CC1; 466.1
C-H: [CH2]C(=O)c1cccc(C2CC2)n1 + hydrogen atom ([H]); 400.3
C-H: CC(=O)c1[c]ccc(C2CC2)n1 + hydrogen atom ([H]); 483.2
C-H: CC(=O)c1c[c]cc(C2CC2)n1 + hydrogen atom ([H]); 468.5
C-H: CC(=O)c1cc[c]c(C2CC2)n1 + hydrogen atom ([H]); 473.9
C-H: CC(=O)c1cccc([C]2CC2)n1 + hydrogen atom ([H]); 423.9
C-H: CC(=O)c1cccc(C2[CH]C2)n1 + hydrogen atom ([H]); 461.0